# Calculated conformers (gas phase, atoms numbered as in the SMILES, hydrogens last, machine-learned potential, ±0.1 kcal/mol)

## O=C(O)[C@H]1CC[C@@H](F)CC1

conformer: shape | energy above the lowest (kcal/mol)
- 1: O1-C2-O3-H11 1°; O1-C2-C4-C5 -115°; C2 on C4 equatorial; F8 on C7 axial | 0.00
- 2: O1-C2-O3-H11 0°; O1-C2-C4-C5 7°; C2 on C4 axial; F8 on C7 equatorial | 0.38
- 3: O1-C2-O3-H11 0°; O1-C2-C4-C5 119°; C2 on C4 equatorial; F8 on C7 axial | 0.57
- 4: O1-C2-O3-H11 179°; O1-C2-C4-C5 -14°; C2 on C4 equatorial; F8 on C7 axial | 5.24

## O=C(O)[C@H]1CC[C@H](F)CC1

- 1: O1-C2-O3-H11 1°; O1-C2-C4-C5 2°; C2 on C4 axial; F8 on C7 axial | 0.00
- 2: O1-C2-O3-H11 -1°; O1-C2-C4-C5 -15°; C2 on C4 equatorial; F8 on C7 equatorial | 0.09
- 3: O1-C2-O3-H11 0°; O1-C2-C4-C5 119°; C2 on C4 equatorial; F8 on C7 equatorial | 0.78
- 4: O1-C2-O3-H11 -179°; O1-C2-C4-C5 -120°; C2 on C4 axial; F8 on C7 axial | 4.88
- 5: O1-C2-O3-H11 1°; O1-C2-C4-C5 -95° | 5.06

## CN(C)/C=C\c1ccc(C(F)(F)F)cc1

- 1: C1-N2-C4-C5 -55°; C4-C5-C6-C7 160°; C8-C9-C10-F11 16° | 0.00
- 2: C1-N2-C4-C5 55°; C4-C5-C6-C7 24°; C8-C9-C10-F11 102° | 0.04

## NC/C=N/C(=O)Cc1ccco1

- 1: H13-N1-C2-C3 -55°; N1-C2-C3-N4 1°; C3-N4-C5-O6 67°; N4-C5-C7-C8 44°; C5-C7-C8-C9 -116° | 0.00
- 2: H13-N1-C2-C3 -57°; N1-C2-C3-N4 1°; C3-N4-C5-O6 79°; N4-C5-C7-C8 61°; C5-C7-C8-C9 81° | 0.57
- 3: H13-N1-C2-C3 -55°; N1-C2-C3-N4 2°; C3-N4-C5-O6 83°; N4-C5-C7-C8 62°; C5-C7-C8-C9 82° | 0.59
- 4: H13-N1-C2-C3 69°; N1-C2-C3-N4 -123°; C3-N4-C5-O6 75°; N4-C5-C7-C8 41°; C5-C7-C8-C9 -115° | 0.92

## NC/C=N\C(=O)Cc1ccco1

- 1: H13-N1-C2-C3 59°; N1-C2-C3-N4 -123°; C3-N4-C5-O6 -79°; N4-C5-C7-C8 -61°; C5-C7-C8-C9 107° | 0.00
- 2: H13-N1-C2-C3 -72°; N1-C2-C3-N4 97°; C3-N4-C5-O6 -68°; N4-C5-C7-C8 -60°; C5-C7-C8-C9 105° | 0.69
- 3: H13-N1-C2-C3 60°; N1-C2-C3-N4 90°; C3-N4-C5-O6 -67°; N4-C5-C7-C8 -55°; C5-C7-C8-C9 113° | 0.71
- 4: H13-N1-C2-C3 -170°; N1-C2-C3-N4 -108°; C3-N4-C5-O6 76°; N4-C5-C7-C8 82°; C5-C7-C8-C9 95° | 0.90
- 5: H13-N1-C2-C3 72°; N1-C2-C3-N4 -95°; C3-N4-C5-O6 66°; N4-C5-C7-C8 148°; C5-C7-C8-C9 112° | 1.72

## NC[C@@H](CCl)c1ccc(C(F)(F)F)cc1

- 1: H16-N1-C2-C3 83°; N1-C2-C3-C4 -46°; C2-C3-C4-Cl5 -56°; C2-C3-C6-C7 124°; C8-C9-C10-F11 151° | 0.00
- 2: H16-N1-C2-C3 70°; N1-C2-C3-C4 176°; C2-C3-C4-Cl5 -64°; C2-C3-C6-C7 -62°; C8-C9-C10-F11 -153° | 0.16
- 3: H16-N1-C2-C3 66°; N1-C2-C3-C4 174°; C2-C3-C4-Cl5 -174°; C2-C3-C6-C7 116°; C8-C9-C10-F11 -149° | 0.57
- 4: H16-N1-C2-C3 72°; N1-C2-C3-C4 62°; C2-C3-C4-Cl5 -172°; C2-C3-C6-C7 116°; C8-C9-C10-F11 151° | 0.57
- 5: H16-N1-C2-C3 -54°; N1-C2-C3-C4 -61°; C2-C3-C4-Cl5 -62°; C2-C3-C6-C7 -88°; C8-C9-C10-F11 -49° | 1.17